## Electron affinities of radicals, calculated (isolated molecules, 298.15 K, machine-learned potential, ±0.5 kcal/mol)

radical	anion	electron affinity (kcal/mol)
[CH2]S(=O)(=O)c1cncc(C=O)c1	[CH2-]S(=O)(=O)c1cncc(C=O)c1	66.1